Relaxed molecules, computed positions (Å). Atoms in the order of the SMILES, hydrogens last

CN(/C=C/C(F)F)CCO:

Bonds of each atom but hydrogen, with their lengths:
C1: N2 1.450, H11 1.086, H12 1.088, H13 1.095
N2: C1 1.450, C3 1.374, C8 1.457
C3: N2 1.374, C4 1.342, H14 1.085
C4: C3 1.342, C5 1.475, H15 1.079
C5: C4 1.475, F6 1.366, F7 1.367, H16 1.090
F6: C5 1.366
F7: C5 1.367
C8: N2 1.457, C9 1.518, H17 1.096, H18 1.089
C9: C8 1.518, O10 1.410, H19 1.094, H20 1.088
O10: C9 1.410, H21 0.962

atom  x (Å)   y (Å)   z (Å)
C1    0.688   -1.315  0.845
N2    0.281   -0.014  0.352
C3    -0.504  0.002   -0.776
C4    -1.077  -1.053  -1.376
C5    -1.972  -0.841  -2.529
F6    -1.544  -1.546  -3.618
F7    -3.232  -1.305  -2.270
C8    1.260   1.054   0.508
C9    1.263   1.582   1.931
O10   -0.008  2.075   2.292
H11   1.263   -1.190  1.758
H12   -0.190  -1.916  1.072
H13   1.298   -1.851  0.111
H14   -0.683  0.997   -1.170
H15   -0.937  -2.073  -1.052
H16   -2.058  0.206   -2.821
H17   2.262   0.710   0.226
H18   0.983   1.867   -0.162
H19   1.591   0.805   2.628
H20   1.962   2.412   2.009
H21   -0.644  1.397   2.043

C=C[C@@H](OC(=O)CN(C)C)P(C)C:

Bonds of each atom but hydrogen, with their lengths:
C1: C2 1.332, H14 1.080, H15 1.082
C2: C1 1.332, C3 1.494, H16 1.084
C3: C2 1.494, O4 1.438, P11 1.864, H17 1.091
O4: C3 1.438, C5 1.340
C5: O4 1.340, O6 1.203, C7 1.514
O6: C5 1.203
C7: C5 1.514, N8 1.449, H18 1.092, H19 1.100
N8: C7 1.449, C9 1.451, C10 1.454
C9: N8 1.451, H20 1.088, H21 1.089, H22 1.101
C10: N8 1.454, H23 1.089, H24 1.100, H25 1.088
P11: C3 1.864, C12 1.835, C13 1.834
C12: P11 1.835, H26 1.089, H27 1.089, H28 1.090
C13: P11 1.834, H29 1.090, H30 1.088, H31 1.090

atom  x (Å)   y (Å)   z (Å)
C1    -1.395  2.404   0.490
C2    -0.914  2.413   -0.752
C3    -0.161  1.289   -1.386
O4    0.036   0.254   -0.408
C5    1.285   -0.202  -0.242
O6    2.234   0.136   -0.900
C7    1.347   -1.227  0.870
N8    0.678   -0.789  2.078
C9    0.651   -1.870  3.046
C10   1.348   0.374   2.637
P11   -1.061  0.672   -2.897
C12   -0.027  -0.799  -3.264
C13   -2.488  -0.147  -2.087
H14   -1.938  3.256   0.873
H15   -1.253  1.550   1.139
H16   -1.071  3.271   -1.396
H17   0.816   1.631   -1.732
H18   0.858   -2.134  0.508
H19   2.412   -1.452  1.029
H20   0.132   -1.539  3.943
H21   0.112   -2.721  2.632
H22   1.660   -2.203  3.333
H23   1.327   1.197   1.924
H24   2.397   0.164   2.895
H25   0.826   0.693   3.537
H26   0.981   -0.484  -3.530
H27   -0.459  -1.324  -4.115
H28   0.024   -1.483  -2.417
H29   -2.171  -0.802  -1.275
H30   -3.171  0.604   -1.695
H31   -3.019  -0.734  -2.837

O=C(O)CB(O)O:

Bonds of each atom but hydrogen, with their lengths:
O1: C2 1.200
C2: O1 1.200, O3 1.364, C4 1.493
O3: C2 1.364, H8 0.966
C4: C2 1.493, B5 1.599, H9 1.094, H10 1.087
B5: C4 1.599, O6 1.359, O7 1.352
O6: B5 1.359, H11 0.956
O7: B5 1.352, H12 0.960

atom  x (Å)   y (Å)   z (Å)
O1    0.606   1.753   -1.535
C2    0.745   0.798   -0.821
O3    1.508   -0.270  -1.193
C4    0.128   0.586   0.522
B5    -0.866  -0.665  0.587
O6    -1.995  -0.637  1.343
O7    -0.612  -1.820  -0.069
H8    1.852   -0.062  -2.071
H9    0.935   0.370   1.228
H10   -0.346  1.517   0.822
H11   -2.151  0.205   1.768
H12   0.199   -1.774  -0.581